Conformers of C[C@H](O)[Si](C)(C)C, computed (isolated molecules, atoms numbered as in the SMILES, hydrogens last, from a machine-learned potential, ±0.4 kJ/mol)

| conformer | shape | relative energy (kJ/mol) |
| --- | --- | --- |
| 1 | C1-C2-O3-H12 56°; C1-C2-Si4-C5 180° | 0.00 |
| 2 | C1-C2-O3-H12 177°; C1-C2-Si4-C5 -68° | 2.82 |